## Calculated geometry of C#C[C@H]1C[C@H](N(C)C)C(=O)O1, C8H11NO2 (isolated molecules, Å, at the energy minimum)

22
C8H11NO2
H 1.461 0.201 2.074
N -0.381 -0.547 1.394
H -0.630 2.110 0.056
O 1.337 0.130 -1.697
C -0.277 1.679 -2.516
H -2.140 -1.598 0.986
C -1.145 1.882 -3.327
H -0.687 -2.620 0.975
C 0.752 1.435 -1.503
H -1.348 -2.013 2.507
C 0.182 1.403 -0.083
H 0.689 -0.982 3.118
H -1.899 2.061 -4.052
H -1.227 -0.165 -0.446
O 1.056 -1.925 -0.859
H 1.505 -1.520 1.638
H 0.976 1.625 0.627
H 1.559 2.154 -1.619
C -1.174 -1.768 1.461
C 0.755 -0.768 -0.857
C 0.891 -0.726 2.079
C -0.256 -0.049 0.043

Rotational constants (GHz): 2.046, 0.760, 0.709